## Calculated bond lengths and angles (isolated molecules, atoms numbered as in the SMILES, hydrogens last)

### NCN1CCO[C@H](C2CC2)C1

bond: length (Å)
N1-C2: 1.441
C2-N3: 1.461
N3-C4: 1.456
C4-C5: 1.513
C5-O6: 1.416
O6-C7: 1.420
C7-C8: 1.495
C8-C9: 1.503
C9-C10: 1.504
C7-C11: 1.520
C11-N3: 1.455
C10-C8: 1.498
N1-H12: 1.011
N1-H13: 1.009
C2-H14: 1.100
C2-H15: 1.090
C4-H16: 1.102
C4-H17: 1.091
C5-H18: 1.096
C5-H19: 1.088
C7-H20: 1.100
C8-H21: 1.082
C9-H22: 1.079
C9-H23: 1.081
C10-H24: 1.080
C10-H25: 1.078
C11-H26: 1.104
C11-H27: 1.090

angle: value (degrees)
N1-C2-N3: 115.2
C2-N3-C4: 110.5
C2-N3-C11: 111.9
C4-N3-C11: 108.9
N3-C4-C5: 109.6
C4-C5-O6: 111.2
C5-O6-C7: 111.0
O6-C7-C8: 107.9
O6-C7-C11: 110.4
C8-C7-C11: 111.9
C7-C8-C9: 118.5
C7-C8-C10: 119.1
C9-C8-C10: 60.2
C8-C9-C10: 59.8

### NCN1CCO[C@H]([N+](=O)[O-])C1

bond: length (Å)
N1-C2: 1.437
C2-N3: 1.464
N3-C4: 1.455
C4-C5: 1.511
C5-O6: 1.435
O6-C7: 1.370
C7-N8: 1.542
N8=O9: 1.221
N8-O10: 1.214
C7-C11: 1.516
C11-N3: 1.448
N1-H12: 1.011
N1-H13: 1.009
C2-H14: 1.099
C2-H15: 1.090
C4-H16: 1.102
C4-H17: 1.090
C5-H18: 1.089
C5-H19: 1.086
C7-H20: 1.087
C11-H21: 1.102
C11-H22: 1.086

angle: value (degrees)
N1-C2-N3: 115.0
C2-N3-C4: 111.6
C2-N3-C11: 111.8
C4-N3-C11: 108.3
N3-C4-C5: 108.9
C4-C5-O6: 111.5
C5-O6-C7: 114.9
O6-C7-N8: 111.4
O6-C7-C11: 114.5
N8-C7-C11: 108.0
C7-N8-O9: 115.3
C7-N8-O10: 118.8
O9-N8-O10: 125.9
C7-C11-N3: 109.5